Calculated conformers (gas phase, atoms numbered as in the SMILES, hydrogens last, ±0.4 kJ/mol)

Cc1ncc(CS[C@@H]2CC[C@H]3CSC[C@H]32)c(CN)c1O

conformer: shape | energy above the lowest (kJ/mol)
1: C4-C5-C6-S7 113°; C5-C6-S7-C8 -33°; C6-S7-C8-C9 -74°; C5-C16-C17-N18 138°; C16-C17-N18-H40 176°; hydrogen bond O20-H···N18 1.79 Å | 0.00
2: C4-C5-C6-S7 -108°; C5-C6-S7-C8 56°; C6-S7-C8-C9 -92°; C5-C16-C17-N18 -131°; C16-C17-N18-H40 68°; hydrogen bond O20-H···N18 1.86 Å | 6.42
3: C4-C5-C6-S7 -109°; C5-C6-S7-C8 50°; C6-S7-C8-C9 -176°; C5-C16-C17-N18 139°; C16-C17-N18-H40 173°; hydrogen bond O20-H···N18 1.81 Å | 8.52
4: C4-C5-C6-S7 112°; C5-C6-S7-C8 -62°; C6-S7-C8-C9 75°; C5-C16-C17-N18 129°; C16-C17-N18-H40 175°; hydrogen bond O20-H···N18 1.86 Å | 9.12
5: C4-C5-C6-S7 103°; C5-C6-S7-C8 172°; C6-S7-C8-C9 -175°; C5-C16-C17-N18 -138°; C16-C17-N18-H40 68°; hydrogen bond O20-H···N18 1.82 Å | 18.08

Cc1ncc(CS[C@@H]2CCC[C@@H]3CCC[C@H]32)c2c1C[C@@H](C(F)F)C2

1: C4-C5-C6-S7 110°; C5-C6-S7-C8 -62°; C6-S7-C8-C9 -71°; C19-C20-C21-F22 -64°; S7 on C8 equatorial; C13 on C12 equatorial; C15 on C16 equatorial | 0.00
2: C4-C5-C6-S7 108°; C5-C6-S7-C8 -57°; C6-S7-C8-C9 -70°; C19-C20-C21-F22 59°; S7 on C8 equatorial; C13 on C12 equatorial; C15 on C16 equatorial | 1.02
3: C4-C5-C6-S7 111°; C5-C6-S7-C8 -53°; C6-S7-C8-C9 -66°; C19-C20-C21-F22 -179°; S7 on C8 equatorial; C13 on C12 equatorial; C15 on C16 equatorial | 1.15
4: C4-C5-C6-S7 -116°; C5-C6-S7-C8 64°; C6-S7-C8-C9 53°; C19-C20-C21-F22 -61°; S7 on C8 equatorial; C13 on C12 equatorial; C15 on C16 equatorial | 1.24
5: C4-C5-C6-S7 109°; C5-C6-S7-C8 -58°; C6-S7-C8-C9 -71°; C19-C20-C21-F22 -180°; S7 on C8 equatorial; C13 on C12 equatorial; C15 on C16 equatorial | 2.37

Cc1ncc(CS[C@@H]2CCC[C@@H]3CCC[C@H]32)c2c1C[C@H](C(F)F)C2

1: C4-C5-C6-S7 111°; C5-C6-S7-C8 -61°; C6-S7-C8-C9 -101°; C19-C20-C21-F22 180°; S7 on C8 equatorial; C13 on C12 equatorial; C15 on C16 equatorial | 0.00
2: C4-C5-C6-S7 -105°; C5-C6-S7-C8 59°; C6-S7-C8-C9 -96°; C19-C20-C21-F22 -180°; S7 on C8 equatorial; C13 on C12 equatorial; C15 on C16 equatorial | 2.14
3: C4-C5-C6-S7 -106°; C5-C6-S7-C8 60°; C6-S7-C8-C9 -94°; C19-C20-C21-F22 180°; S7 on C8 equatorial; C13 on C12 equatorial; C15 on C16 equatorial | 2.65
4: C4-C5-C6-S7 -52°; C5-C6-S7-C8 -54°; C6-S7-C8-C9 -64°; C19-C20-C21-F22 64°; S7 on C8 equatorial; C13 on C12 equatorial; C15 on C16 equatorial | 4.52
5: C4-C5-C6-S7 -103°; C5-C6-S7-C8 -170°; C6-S7-C8-C9 -67°; C19-C20-C21-F22 -59°; S7 on C8 equatorial; C13 on C12 equatorial; C15 on C16 equatorial | 5.69

Cc1ncc(CS[C@@H]2CCC[C@H]3CCC[C@H]32)c2c1C[C@@H](C(F)F)C2

1: C4-C5-C6-S7 -69°; C5-C6-S7-C8 -59°; C6-S7-C8-C9 -87°; C19-C20-C21-F22 -180°; S7 on C8 equatorial; C13 on C12 axial; C15 on C16 equatorial | 0.00
2: C4-C5-C6-S7 109°; C5-C6-S7-C8 -57°; C6-S7-C8-C9 -69°; C19-C20-C21-F22 59°; S7 on C8 axial; C13 on C12 equatorial; C15 on C16 axial | 3.67
3: C4-C5-C6-S7 107°; C5-C6-S7-C8 -62°; C6-S7-C8-C9 -71°; C19-C20-C21-F22 62°; S7 on C8 axial; C13 on C12 equatorial; C15 on C16 axial | 5.06
4: C4-C5-C6-S7 70°; C5-C6-S7-C8 65°; C6-S7-C8-C9 -159°; C19-C20-C21-F22 178°; S7 on C8 axial; C13 on C12 equatorial; C15 on C16 axial | 8.31
5: C4-C5-C6-S7 -108°; C5-C6-S7-C8 -175°; C6-S7-C8-C9 -72°; C19-C20-C21-F22 -61°; S7 on C8 axial; C13 on C12 equatorial; C15 on C16 axial | 9.82

Cc1ncc(Cc2cccc(NN)c2)cn1

1: C4-C5-C6-C7 58°; C5-C6-C7-C8 -118°; C10-C11-N12-N13 158°; C11-N12-N13-H27 84° | 0.00
2: C4-C5-C6-C7 59°; C5-C6-C7-C8 -113°; C10-C11-N12-N13 25°; C11-N12-N13-H27 35° | 1.26
3: C4-C5-C6-C7 -125°; C5-C6-C7-C8 66°; C10-C11-N12-N13 24°; C11-N12-N13-H27 34° | 1.44
4: C4-C5-C6-C7 -56°; C5-C6-C7-C8 -67°; C10-C11-N12-N13 -158°; C11-N12-N13-H27 34° | 2.01
5: C4-C5-C6-C7 -68°; C5-C6-C7-C8 -73°; C10-C11-N12-N13 158°; C11-N12-N13-H27 84° | 2.09

Cc1ncc(Cc2ncno2)c2c1ccn2CN

1: C4-C5-C6-C7 100°; C5-C6-C7-N8 23°; C15-N16-C17-N18 -72°; N16-C17-N18-H30 59°; hydrogen bond N18-H···N8 2.22 Å | 0.00
2: C4-C5-C6-C7 93°; C5-C6-C7-N8 90°; C15-N16-C17-N18 107°; N16-C17-N18-H30 174° | 0.13
3: C4-C5-C6-C7 113°; C5-C6-C7-N8 151°; C15-N16-C17-N18 -77°; N16-C17-N18-H30 62° | 1.64
4: C4-C5-C6-C7 91°; C5-C6-C7-N8 -108°; C15-N16-C17-N18 91°; N16-C17-N18-H30 -60° | 4.35
5: C4-C5-C6-C7 -71°; C5-C6-C7-N8 107°; C15-N16-C17-N18 96°; N16-C17-N18-H30 -61° | 6.69